# Computed geometry and vibrations (isolated molecules, Å, at the energy minimum)

## NS(=O)(=O)C1(CNC2CCCC2)CCCCC1, C12H24N2O2S

41
NS(=O)(=O)C1(CNC2CCCC2)CCCCC1
H 0.898 -1.724 1.117
H -0.706 -0.173 1.472
N -0.900 0.217 0.557
H -3.362 -1.299 0.640
C -2.620 1.487 -0.648
C -3.575 0.294 -0.842
H -3.757 1.471 1.815
H -1.910 1.579 -1.468
N -0.592 -2.220 -0.974
H 2.165 1.021 -1.937
H 4.559 0.492 1.601
C 0.337 0.750 -0.005
C -3.801 -0.304 0.567
S 0.460 -1.270 -1.804
H 4.317 1.366 -0.736
H -1.360 -1.660 -0.620
H 3.057 -0.477 -1.717
C 2.701 -0.613 1.594
C -3.089 0.657 1.528
O 1.386 -2.177 -2.414
H -0.871 -2.997 -1.559
H 2.282 -2.132 0.130
H -3.133 -0.438 -1.516
O -0.221 -0.312 -2.629
H -3.181 2.421 -0.586
H 0.867 1.389 0.711
C 2.512 0.306 -1.188
C 1.760 -1.298 0.605
C -1.946 1.235 0.700
C 1.296 -0.338 -0.496
H -2.745 0.175 2.445
H -1.547 2.159 1.138
C 3.904 -0.004 0.884
H -4.857 -0.407 0.809
H 2.970 1.837 0.277
H 0.079 1.372 -0.860
H 2.168 0.171 2.140
C 3.455 0.977 -0.192
H 3.026 -1.342 2.337
H -4.511 0.614 -1.296
H 4.485 -0.805 0.418

Harmonic vibrations (cm^-1): 33, 44, 75, 88, 105, 109, 146, 172, 182, 213, 245, 248, 269, 292, 311, 335, 362, 386, 410, 430, 436, 476, 497, 530, 544, 566, 643, 678, 697, 714, 790, 801, 813, 829, 845, 852, 871, 892, 902, 905, 925, 932, 954, 960, 994, 1006, 1024, 1035, 1059, 1070, 1080, 1089, 1115, 1128, 1130, 1138, 1178, 1180, 1200, 1208, 1214, 1227, 1243, 1265, 1284, 1297, 1308, 1315, 1320, 1324, 1336, 1355, 1361, 1364, 1367, 1374, 1386, 1391, 1395, 1398, 1410, 1474, 1483, 1492, 1495, 1495, 1502, 1503, 1507, 1514, 1518, 1526, 1541, 2978, 2998, 3021, 3026, 3037, 3044, 3045, 3047, 3053, 3055, 3069, 3079, 3080, 3085, 3087, 3098, 3099, 3103, 3109, 3114, 3123, 3473, 3500, 3608
Zero-point energy: 963 kJ/mol
Entropy at 298.15 K (vibrations below 60 cm^-1 counted as 60): 546.0 J/(mol K)
Rotational constants (GHz): 0.679, 0.312, 0.261

## NS(=O)(=O)[C@]1(CNc2cnc3ccncc3n2)CO[C@@H](CC=O)C1, C14H17N5O4S

41
NS(=O)(=O)[C@]1(CNc2cnc3ccncc3n2)CO[C@@H](CC=O)C1
H -1.099 -3.851 0.620
C 0.025 0.542 3.062
H 0.126 -2.174 -2.388
O 0.492 -2.640 1.176
N 3.444 3.320 0.940
H 3.325 1.266 0.864
C -0.321 -3.217 0.179
C 2.934 4.487 0.476
C -0.272 -1.587 1.767
C 1.324 3.368 -0.887
H -4.234 -2.226 -0.099
O -2.937 -1.265 -2.019
H 3.397 5.385 0.861
C 1.835 2.150 -0.415
H -1.014 2.227 -2.848
S -2.432 -2.449 -1.387
H -3.801 -3.836 -0.341
H 1.311 -0.161 1.537
H 1.392 -1.073 3.034
C -1.172 -1.028 0.644
C 0.322 0.985 -1.638
O -2.142 -3.621 -2.153
C -0.191 2.241 -2.140
C 0.701 -0.585 2.341
C 1.898 4.561 -0.424
H -0.899 -2.003 2.561
H 1.026 -1.397 -1.078
N -3.479 -2.889 -0.205
H -0.890 -0.016 0.367
N -0.266 -0.156 -2.087
C 0.055 -1.461 -1.565
H -2.209 -1.005 0.968
C 2.910 2.200 0.501
N 1.320 0.940 -0.789
N 0.278 3.394 -1.782
H -1.155 -0.065 -2.553
C -0.942 -2.001 -0.519
H 0.697 1.303 3.495
O -1.175 0.647 3.177
H 1.515 5.508 -0.776
H 0.303 -3.816 -0.479

Harmonic vibrations (cm^-1): 21, 30, 40, 52, 63, 70, 102, 107, 140, 151, 181, 183, 197, 240, 244, 255, 270, 306, 309, 321, 341, 389, 409, 418, 434, 444, 462, 486, 497, 522, 529, 554, 569, 590, 598, 614, 638, 652, 701, 723, 737, 751, 782, 802, 814, 847, 858, 886, 911, 923, 937, 941, 946, 952, 971, 987, 999, 1012, 1052, 1056, 1084, 1098, 1127, 1135, 1142, 1156, 1173, 1176, 1193, 1223, 1235, 1252, 1266, 1282, 1306, 1311, 1319, 1322, 1335, 1364, 1374, 1383, 1387, 1398, 1415, 1426, 1430, 1442, 1461, 1478, 1489, 1495, 1514, 1528, 1580, 1593, 1613, 1632, 1649, 1770, 2945, 3019, 3028, 3034, 3062, 3078, 3105, 3129, 3132, 3144, 3154, 3159, 3190, 3212, 3539, 3609, 3652
Zero-point energy: 842 kJ/mol
Entropy at 298.15 K (vibrations below 60 cm^-1 counted as 60): 633.5 J/(mol K)
Rotational constants (GHz): 0.400, 0.151, 0.127

## NS(=O)(=O)[C@]1(CO)CN[C@H]2CC[C@H](CCO)NC[C@H]2C1, C12H25N3O4S

45
NS(=O)(=O)[C@]1(CO)CN[C@H]2CC[C@H](CCO)NC[C@H]2C1
H -1.686 2.425 -4.580
C -0.753 -0.918 -0.444
H -1.818 -0.874 -0.206
O 1.211 3.139 -3.374
C 0.475 0.733 -2.661
C -0.138 -2.025 0.407
H -0.641 0.736 4.993
O 2.844 0.841 -3.363
S 0.005 2.391 -3.142
N -0.580 0.301 2.243
H -0.899 -2.248 4.431
H 1.712 -0.816 -3.428
C -0.515 -0.324 5.238
H -1.796 -2.128 1.759
N -0.709 2.171 -4.610
H 1.172 -0.086 6.189
H -0.547 0.974 2.994
H 2.728 1.794 -3.444
H 1.326 0.224 1.327
C -0.283 -1.022 2.789
H 0.217 -1.829 -2.002
H 1.437 1.731 -0.981
C -0.704 -2.120 1.822
H -2.076 -1.022 3.961
H 0.796 -1.124 2.974
C -1.011 -1.210 4.115
H -0.805 -0.592 -3.802
H -0.400 -3.075 2.257
H -0.961 1.218 -0.381
C 0.959 0.774 -1.201
H 0.543 1.795 1.317
H -0.206 2.660 -5.335
C -0.739 -0.217 -2.781
H 0.952 -1.926 0.434
C -0.163 0.494 -0.209
C 1.589 0.255 -3.601
H 1.747 0.023 -1.097
H -0.355 -2.967 -0.101
O 0.858 -0.621 5.459
C 0.355 0.726 1.204
H -1.665 0.323 -2.571
H 1.269 0.383 -4.641
N -0.652 -1.328 -1.857
H -1.102 -0.521 6.139
O -0.990 2.882 -2.241

Harmonic vibrations (cm^-1): 26, 37, 45, 66, 79, 118, 138, 152, 166, 189, 197, 221, 230, 250, 265, 275, 283, 294, 314, 328, 341, 355, 381, 399, 425, 445, 471, 475, 518, 520, 525, 541, 558, 574, 587, 620, 653, 698, 732, 768, 783, 823, 830, 882, 894, 902, 913, 924, 964, 981, 1013, 1030, 1047, 1049, 1074, 1085, 1094, 1099, 1104, 1114, 1121, 1144, 1148, 1162, 1172, 1181, 1195, 1204, 1215, 1222, 1243, 1254, 1268, 1287, 1298, 1303, 1317, 1318, 1337, 1346, 1364, 1369, 1380, 1382, 1389, 1394, 1398, 1404, 1409, 1419, 1434, 1454, 1454, 1468, 1482, 1486, 1488, 1496, 1500, 1504, 1507, 1511, 1540, 1593, 2957, 2959, 2999, 3011, 3012, 3019, 3032, 3033, 3036, 3047, 3048, 3058, 3063, 3070, 3072, 3073, 3085, 3092, 3099, 3502, 3537, 3554, 3649, 3770, 3859
Zero-point energy: 1035 kJ/mol
Entropy at 298.15 K (vibrations below 60 cm^-1 counted as 60): 607.5 J/(mol K)
Rotational constants (GHz): 0.684, 0.143, 0.137